Calculated isomers (gas phase, 298.15 K, machine-learned potential, ±0.3 kcal/mol)

C5H10N2Si

isomer	ΔH relative to the lowest isomer listed (kcal/mol)
C/N=C(\[SiH3])CCC#N	4.9
C/N=C(\C[SiH3])CC#N	0.0

C12H12ClNO3

isomer	ΔH relative to the lowest isomer listed (kcal/mol)
Cc1ccc(C(=O)[C@H]2[C@@H](C=O)CO[C@H]2Cl)nc1	2.4
Cc1ccc(C(=O)[C@H]2[C@@H](C=O)CO[C@@H]2Cl)nc1	1.8
Cc1ccc(C(=O)[C@@H]2[C@@H](C=O)CO[C@H]2Cl)nc1	0.8
Cc1ccc(C(=O)[C@H]2[C@H](C=O)CO[C@H]2Cl)nc1	0.0